Electron affinities of radicals, computed (isolated molecules, 298.15 K, from a machine-learned potential, ±0.6 kcal/mol)

radical: anion | electron affinity (kcal/mol)
COC(=O)[C]1CC1[Si](C)(C)C: COC(=O)[C-]1CC1[Si](C)(C)C | 40.1
N#C[CH]NC(=O)c1cccc(C=O)c1: N#C[CH-]NC(=O)c1cccc(C=O)c1 | 45.8
COC(=O)[CH]C(=O)CC(=O)OC: COC(=O)[CH-]C(=O)CC(=O)OC | 67.4
N#CC[N]C(=O)c1cccc(C=O)c1: N#CC[N-]C(=O)c1cccc(C=O)c1 | 90.3